Reaction energies, computed (gas phase, 298.15 K, machine-learned potential, ±0.03 eV):

| reaction | type | reaction enthalpy (eV) | Gibbs energy of reaction (eV) |
| --- | --- | --- | --- |
| N#CC1CC(N)CO1 + methane (C) -> hydrogen cyanide (C#N) + CC1CC(N)CO1 | exchange of groups with methane | 0.210 | 0.193 |
| N#CC1CC(N)CO1 + water (O) -> NC(=O)C1CC(N)CO1 | addition of water to the C≡N bond | -1.000 | -0.492 |
| N#CC1CC(O)CO1 + water (O) -> NC(=O)C1CC(O)CO1 | addition of water to the C≡N bond | -1.025 | -0.522 |
| N#CC1CC(O)CO1 + chlorine (ClCl) -> N#CC1(Cl)CC(O)CO1 + hydrogen chloride (Cl) | chlorination of a saturated carbon | -1.203 | -1.188 |
| N#CC1COC(Br)C1 + chlorine (ClCl) -> N#CC1CC(Br)OC1Cl + hydrogen chloride (Cl) | chlorination of a saturated carbon | -1.264 | -1.232 |
| N#CC1COC(Br)C1 -> N#CC1C=COC1 + hydrogen bromide (Br) | loss of hydrogen bromide | 0.776 | 0.306 |
| N#CC1COC(C=O)C1 + methanol (CO) -> COC(O)C1CC(C#N)CO1 | addition of methanol to the carbonyl group | -0.704 | -0.124 |
| N#CC1COC(C=O)C1 + methane (C) -> hydrogen cyanide (C#N) + CC1COC(C=O)C1 | exchange of groups with methane | 0.303 | 0.286 |
| N#CC1COC(CN)C1 + chlorine (ClCl) -> N#CC1CC(CN)OC1Cl + hydrogen chloride (Cl) | chlorination of a saturated carbon | -1.391 | -1.365 |
| N#CC1COC(CN)C1 + methane (C) -> CC1CC(C#N)CO1 + methylamine (CN) | exchange of groups with methane | 0.261 | 0.165 |
| N#CC1COC(CO)C1 + chlorine (ClCl) -> N#CC1COC(C(O)Cl)C1 + hydrogen chloride (Cl) | chlorination of a saturated carbon | -1.414 | -1.373 |
| N#CC1COC(CO)C1 + chlorine (ClCl) -> N#CC1CC(CO)OC1Cl + hydrogen chloride (Cl) | chlorination of a saturated carbon | -1.396 | -1.368 |
| N#CC1COC(Cl)C1 + methane (C) -> hydrogen cyanide (C#N) + CC1COC(Cl)C1 | exchange of groups with methane | 0.302 | 0.281 |
| N#CC1COC(Cl)C1 + water (O) -> N#CC1COC(O)C1 + hydrogen chloride (Cl) | exchange of chlorine for hydroxyl | -0.024 | -0.004 |
| N#CC1COC(F)C1 + water (O) -> NC(=O)C1COC(F)C1 | addition of water to the C≡N bond | -0.824 | -0.347 |
| N#CC1COC(F)C1 + chlorine (ClCl) -> N#CC1COC(F)(Cl)C1 + hydrogen chloride (Cl) | chlorination of a saturated carbon | -1.253 | -1.226 |